**Calculated geometry (isolated molecules, Å, at the energy minimum)**

**c1ccc2c(c1)C[C@H]1CCC[C@H]1S2, C12H14S**

Rotational constants (GHz): 1.699, 0.498, 0.407

27
c1ccc2c(c1)C[C@H]1CCC[C@H]1S2
H -2.127 -1.334 2.684
S -0.992 1.242 1.145
H 2.102 -0.588 -0.691
C 0.808 -2.186 1.270
H -0.996 3.838 -3.006
C 1.279 -0.111 -0.156
H -0.544 -0.655 3.066
H -1.870 3.226 -0.768
H -1.890 -0.809 0.366
H -0.123 -3.070 3.054
H -1.043 -3.263 1.563
C -1.101 -1.243 2.333
H 1.555 -1.704 1.906
H 1.690 0.346 0.750
H 0.907 2.582 -3.971
C -0.396 -2.582 2.120
C -0.428 1.670 -0.467
C 1.122 1.297 -2.266
C -1.024 2.701 -1.189
C 0.662 0.965 -0.995
H 1.290 -3.029 0.775
C -1.009 -0.567 0.959
H -0.083 -1.683 -0.630
C 0.254 -1.162 0.269
C 0.534 2.330 -2.989
C -0.534 3.037 -2.446
H 1.957 0.751 -2.685

**c1ccc2c(c1)C[C@H]1CCC[C@H]21, C12H14**

Rotational constants (GHz): 2.314, 0.679, 0.542

26
c1ccc2c(c1)C[C@H]1CCC[C@H]21
H 0.821 -3.243 -1.644
H 0.380 1.763 -2.027
H -0.731 -2.407 -0.088
H 1.695 -1.329 -2.749
H -0.342 -0.535 -1.635
C -1.363 0.338 1.889
C 0.479 -0.673 0.302
C -1.984 2.619 1.373
H 1.647 1.610 -0.803
H 2.172 -3.044 -0.550
C 0.295 -2.177 0.200
H -1.005 3.524 -0.319
C 0.652 1.262 -1.099
H -1.469 -0.546 2.504
C -0.350 1.504 0.020
H -2.819 1.478 2.984
H 1.453 -0.482 0.777
C 1.675 -1.218 -1.667
C -2.119 1.480 2.159
H 0.513 -2.715 1.121
H 2.664 -0.884 -1.347
H -2.580 3.494 1.592
C 0.610 -0.264 -1.162
C -1.096 2.638 0.296
C -0.485 0.355 0.818
C 1.287 -2.548 -0.947

**c1ccc2c(c1)C[C@H]1CCC[C@@H]21, C12H14**

Rotational constants (GHz): 1.909, 0.799, 0.656

26
c1ccc2c(c1)C[C@H]1CCC[C@@H]21
H -0.360 2.599 -0.901
C -0.876 1.587 1.873
C -2.004 -0.499 2.342
H 0.124 -2.555 -0.523
C 0.507 0.686 -1.526
C -0.413 -0.522 -1.153
H 1.796 -0.971 0.385
C -1.614 0.781 2.735
H -1.956 -1.982 0.787
C 1.942 0.117 -1.483
H -0.573 2.579 2.181
H 2.680 -1.856 -0.859
C 0.505 -1.752 -1.153
C -1.656 -0.986 1.086
C 0.236 1.788 -0.476
H 2.653 0.826 -1.063
H 0.607 -2.140 -2.169
C 1.842 -1.184 -0.685
C -0.532 1.098 0.617
H 1.162 2.235 -0.110
H -1.886 1.147 3.715
H 0.284 1.059 -2.524
H 2.274 -0.115 -2.497
H -2.576 -1.117 3.021
H -1.247 -0.644 -1.846
C -0.918 -0.179 0.226

**c1ccc2c(c1)C[C@H]1CCCC[C@H]21, C13H16**

Rotational constants (GHz): 1.938, 0.551, 0.443

29
c1ccc2c(c1)C[C@H]1CCCC[C@H]21
H -2.516 -0.004 -0.041
H 1.006 -1.293 -2.942
C -1.052 -0.387 1.491
H 1.189 0.786 4.400
H 0.923 1.737 -2.624
H 2.159 -0.304 -0.714
C 0.243 0.544 -0.256
H -2.320 -1.243 3.004
C 0.563 0.466 3.579
H -2.209 -1.725 0.205
H -1.430 -1.285 -2.685
C -0.581 -0.627 -0.804
H 2.344 0.764 -2.957
H 0.322 -0.147 -4.079
H -0.298 1.470 -0.505
C 0.119 0.336 1.230
H -0.871 -0.479 4.862
C -0.602 -0.249 3.840
C 1.601 0.612 -0.927
C 0.930 0.767 2.267
H -1.446 0.458 -2.440
H 0.037 -1.525 -0.675
C 1.385 0.763 -2.436
C 0.487 -0.333 -3.016
H 1.837 1.323 2.068
C -0.854 -0.449 -2.283
C -1.419 -0.680 2.795
H 2.193 1.448 -0.547
C -1.741 -0.741 0.192

**c1ccc2c(c1)C[C@H]1CCN[C@@H]1O2, C11H13NO**

Rotational constants (GHz): 2.230, 0.541, 0.447

26
c1ccc2c(c1)C[C@H]1CCN[C@@H]1O2
C 2.564 -1.827 1.957
H -1.059 0.361 1.755
C 1.436 -0.296 -0.077
C -2.335 1.447 -1.930
O 0.970 0.453 -1.126
C 2.790 -0.628 -0.117
C 1.218 -1.500 1.984
H -1.224 -0.792 -1.060
H -0.083 1.803 -0.037
H 3.379 -0.274 -0.951
C -0.859 -0.424 1.019
H 4.402 -1.640 0.855
C -1.284 0.042 -0.355
H -2.656 0.789 -2.738
N -0.871 1.648 -2.004
H -1.411 -1.310 1.336
C -0.278 1.068 -0.834
H -3.470 0.141 -0.571
H 2.995 -2.420 2.751
H 0.596 -1.847 2.799
C 0.624 -0.734 0.978
C 3.351 -1.390 0.894
H -2.721 1.541 0.209
H -0.620 2.615 -2.125
H -2.866 2.392 -2.042
C -2.591 0.784 -0.569

**c1ccc2c(c1)C[C@H]1CCN[C@H]21, C11H13N**

Rotational constants (GHz): 2.326, 0.691, 0.549

25
c1ccc2c(c1)C[C@H]1CCN[C@H]21
H 0.949 1.906 1.567
H 1.966 0.496 1.245
H 2.696 0.986 -1.393
H -3.042 -2.509 1.758
H 0.597 1.224 -3.528
H 1.252 -1.010 -0.745
H -1.900 -2.246 -0.435
H 1.799 -0.036 -3.289
C 1.696 1.367 -1.601
H -0.455 0.427 3.508
C -0.137 0.009 1.423
H -2.315 -1.194 3.705
C -1.588 -1.663 0.421
C -0.555 -0.748 0.313
H 1.777 2.430 -1.823
C -1.811 -1.068 2.756
H -0.169 1.637 -0.600
H -0.903 0.121 -2.314
C -2.223 -1.811 1.655
C 0.995 0.955 1.038
C 0.744 1.042 -0.466
N -0.005 -0.342 -2.233
C -0.762 -0.153 2.648
C 0.350 -0.385 -0.824
C 1.044 0.566 -2.785